## Calculated conformers (isolated molecules, atoms numbered as in the SMILES, hydrogens last, ±0.4 kJ/mol)

### CO/C=C/C(=O)OCBr

conformer,shape,ΔE (kJ/mol)
1,C1-O2-C3-C4 0°; C3-C4-C5-O6 176°; C4-C5-O7-C8 174°; C5-O7-C8-Br9 -86°,0.0
2,C1-O2-C3-C4 177°; C3-C4-C5-O6 -1°; C4-C5-O7-C8 177°; C5-O7-C8-Br9 -86°,6.4
3,C1-O2-C3-C4 0°; C3-C4-C5-O6 0°; C4-C5-O7-C8 -180°; C5-O7-C8-Br9 179°,6.5
4,C1-O2-C3-C4 0°; C3-C4-C5-O6 -179°; C4-C5-O7-C8 -180°; C5-O7-C8-Br9 -180°,8.1
5,C1-O2-C3-C4 175°; C3-C4-C5-O6 173°; C4-C5-O7-C8 175°; C5-O7-C8-Br9 -86°,9.0

### C=C/C=N\C(=O)CS

conformer,shape,ΔE (kJ/mol)
1,C1-C2-C3-N4 179°; C3-N4-C5-O6 68°; N4-C5-C7-S8 69°; C5-C7-S8-H15 -71°,0.0
2,C1-C2-C3-N4 -177°; C3-N4-C5-O6 -74°; N4-C5-C7-S8 -158°; C5-C7-S8-H15 -37°,2.1
3,C1-C2-C3-N4 178°; C3-N4-C5-O6 75°; N4-C5-C7-S8 140°; C5-C7-S8-H15 47°,2.1
4,C1-C2-C3-N4 177°; C3-N4-C5-O6 61°; N4-C5-C7-S8 -77°; C5-C7-S8-H15 61°,6.3

### O=C(N[C@@H]1C[C@@H]2C[C@@H](CO)[C@@H]21)c1nncs1

conformer,shape,ΔE (kJ/mol)
1,O1-C2-N3-C4 2°; C2-N3-C4-C5 153°; C7-C8-C9-O10 -180°; C8-C9-O10-H27 -44°; O1-C2-C12-N13 179°; hydrogen bond O10-H···O1 2.02 Å,0.0
2,O1-C2-N3-C4 0°; C2-N3-C4-C5 -69°; C7-C8-C9-O10 173°; C8-C9-O10-H27 178°; O1-C2-C12-N13 179°,12.9
3,O1-C2-N3-C4 0°; C2-N3-C4-C5 -132°; C7-C8-C9-O10 175°; C8-C9-O10-H27 -61°; O1-C2-C12-N13 -180°,14.2
4,O1-C2-N3-C4 5°; C2-N3-C4-C5 -169°; C7-C8-C9-O10 175°; C8-C9-O10-H27 -174°; O1-C2-C12-N13 -179°,14.9

### O=C(N[C@@H]1C[C@@H]2C[C@H](CO)[C@@H]21)c1nncs1

conformer,shape,ΔE (kJ/mol)
1,O1-C2-N3-C4 -12°; C2-N3-C4-C5 -55°; C7-C8-C9-O10 -172°; C8-C9-O10-H27 160°; O1-C2-C12-N13 164°; hydrogen bond N3-H···O10 1.91 Å,0.0
2,O1-C2-N3-C4 -10°; C2-N3-C4-C5 -59°; C7-C8-C9-O10 -172°; C8-C9-O10-H27 160°; O1-C2-C12-N13 163°; hydrogen bond N3-H···O10 1.90 Å,0.0
3,O1-C2-N3-C4 14°; C2-N3-C4-C5 -151°; C7-C8-C9-O10 -38°; C8-C9-O10-H27 -156°; O1-C2-C12-N13 -165°; hydrogen bond N3-H···O10 1.87 Å,2.0
4,O1-C2-N3-C4 2°; C2-N3-C4-C5 -75°; C7-C8-C9-O10 -168°; C8-C9-O10-H27 -60°; O1-C2-C12-N13 -177°; hydrogen bond N3-H···O10 1.98 Å,11.1

### CC(C)[C@@H]1CC[C@@H](N)C1=O

conformer,shape,ΔE (kJ/mol)
1,C1-C2-C4-C5 -63°; C6-C7-N8-H24 153°,0.0
2,C1-C2-C4-C5 -64°; C6-C7-N8-H24 173°,1.0
3,C1-C2-C4-C5 72°; C6-C7-N8-H24 -90°,2.6
4,C1-C2-C4-C5 73°; C6-C7-N8-H24 172°,3.4
5,C1-C2-C4-C5 -58°; C6-C7-N8-H24 -75°,11.1

### Oc1ccc(F)nc1

conformer,shape,ΔE (kJ/mol)
1,H9-O1-C2-C3 180°,0.0
2,H9-O1-C2-C3 1°,2.7